**Isomers (calculated, gas phase, 298.15 K)**

**C9H14N2OS (±0.2 kcal/mol)**

{"isomer": "O[C@@H]([C@H]1CCCSC1)n1cccn1", "relative_enthalpy_kcal_per_mol": 0.0}
{"isomer": "O[C@@H]([C@@H]1CCCSC1)n1cccn1", "relative_enthalpy_kcal_per_mol": 0.5}

**C5H12N2O2Si (±0.2 kcal/mol)**

{"isomer": "CN(C)/C=N/OC(=O)C[SiH3]", "relative_enthalpy_kcal_per_mol": 0.0}
{"isomer": "CN(C)/C=N\\OC(=O)C[SiH3]", "relative_enthalpy_kcal_per_mol": 3.1}

**C6H8O6S (±0.2 kcal/mol)**

{"isomer": "CS(=O)(=O)[C@@H]1C[C@@H](C(=O)O)C(=O)O1", "relative_enthalpy_kcal_per_mol": 0.0}
{"isomer": "CS(=O)(=O)[C@@H]1C[C@H](C(=O)O)C(=O)O1", "relative_enthalpy_kcal_per_mol": 2.7}

**C9H13BO2 (±0.5 kcal/mol)**

{"isomer": "CCc1cccc(CB(O)O)c1", "relative_enthalpy_kcal_per_mol": 0.0}
{"isomer": "CC(C)c1ccc(B(O)O)cc1", "relative_enthalpy_kcal_per_mol": 0.1}
{"isomer": "CC(C)c1ccccc1B(O)O", "relative_enthalpy_kcal_per_mol": 2.9}
{"isomer": "OB(O)CCCc1ccccc1", "relative_enthalpy_kcal_per_mol": 4.4}

**C8H20N4O2 (±0.6 kcal/mol)**

{"isomer": "NCCCO[C@@]1(NO)CNC[C@@H](N)C1", "relative_enthalpy_kcal_per_mol": 0.0}
{"isomer": "C[C@@](CNO)([C@H](N)O)[C@@H]1CC[C@H]1NN", "relative_enthalpy_kcal_per_mol": 26.7}

**C8H10FNS2 (±0.5 kcal/mol)**

{"isomer": "NCSSCc1ccc(F)cc1", "relative_enthalpy_kcal_per_mol": 0.0}
{"isomer": "FCCSSCc1ccncc1", "relative_enthalpy_kcal_per_mol": 5.7}